# Bonds broken and formed (computed, gas phase, 298.15 K, bond dissociation enthalpies in kcal/mol, from a machine-learned potential, ±0.6 kcal/mol)

[N-]=[N+]=NC(=O)CC(=O)OCC=O + ClCl (chlorine) → [N-]=[N+]=NC(=O)CC(=O)OC(Cl)C=O + Cl (hydrogen chloride); broken C-H in [N-]=[N+]=NC(=O)CC(=O)OCC=O 89.8, Cl-Cl in ClCl (chlorine) 57.8; formed C-Cl in [N-]=[N+]=NC(=O)CC(=O)OC(Cl)C=O 70.4, H-Cl in Cl (hydrogen chloride) 103.0; ΔH 147.6 - 173.4 = -25.8 kcal/mol